Bonds broken and formed (calculated, gas phase, 298.15 K, bond dissociation enthalpies in kJ/mol, from a machine-learned potential, ±3 kJ/mol)

COc1ccc(CNC(C)=O)cc1 + ClCl (chlorine) → Cl (hydrogen chloride) + COc1ccc(CNC(C)=O)cc1Cl; broken H-C in COc1ccc(CNC(C)=O)cc1 470, Cl-Cl in ClCl (chlorine) 242; formed H-Cl in Cl (hydrogen chloride) 431, C-Cl in COc1ccc(CNC(C)=O)cc1Cl 397; ΔH 712 - 828 = -116 kJ/mol